Computed conformers (isolated molecules, atoms numbered as in the SMILES, hydrogens last, from a machine-learned potential, ±0.4 kJ/mol)

**C[C@H]1CC[C@H]1C=O**

conformer: shape; relative energy (kJ/mol)
- 1: C4-C5-C6-O7 2°; 0.00
- 2: C4-C5-C6-O7 3°; 0.54

**C[C@H]1CC[C@H]1CC#N**

- 1: C4-C5-C6-C7 174°; 0.00
- 2: C4-C5-C6-C7 -68°; 1.70
- 3: C4-C5-C6-C7 43°; 3.17
- 4: C4-C5-C6-C7 41°; 4.36